Computed bond dissociation enthalpy by substituent (gas phase, 298.15 K, machine-learned potential, ±0.5 kcal/mol)

substituent: molecule | product | bond dissociation enthalpy (kcal/mol)
- 4-methoxyphenyl: COc1ccc(-c2cc(C(F)(F)F)n[nH]2)cc1 | COc1ccc(-c2[c]c(C(F)(F)F)n[nH]2)cc1 + [H] | 121.7
- benzyl: FC(F)(F)c1cc(Cc2ccccc2)[nH]n1 | FC(F)(F)c1[c]c(Cc2ccccc2)[nH]n1 + [H] | 121.8
- methyl: Cc1cc(C(F)(F)F)n[nH]1 | Cc1[c]c(C(F)(F)F)n[nH]1 + [H] | 121.8
- vinyl: C=Cc1cc(C(F)(F)F)n[nH]1 | C=Cc1[c]c(C(F)(F)F)n[nH]1 + [H] | 121.9
- hydroxymethyl: OCc1cc(C(F)(F)F)n[nH]1 | OCc1[c]c(C(F)(F)F)n[nH]1 + [H] | 121.9
- 2-thienyl: FC(F)(F)c1cc(-c2cccs2)[nH]n1 | FC(F)(F)c1[c]c(-c2cccs2)[nH]n1 + [H] | 122.0
- amino: Nc1cc(C(F)(F)F)n[nH]1 | Nc1[c]c(C(F)(F)F)n[nH]1 + [H] | 122.0
- acetamido: CC(=O)Nc1cc(C(F)(F)F)n[nH]1 | CC(=O)Nc1[c]c(C(F)(F)F)n[nH]1 + [H] | 122.1
- H: FC(F)(F)c1cc[nH]n1 | FC(F)(F)c1[c]c[nH]n1 + [H] | 122.1
- formyl: O=Cc1cc(C(F)(F)F)n[nH]1 | O=Cc1[c]c(C(F)(F)F)n[nH]1 + [H] | 122.4
- ethynyl: C#Cc1cc(C(F)(F)F)n[nH]1 | C#Cc1[c]c(C(F)(F)F)n[nH]1 + [H] | 122.7
- methoxycarbonyl: COC(=O)c1cc(C(F)(F)F)n[nH]1 | COC(=O)c1[c]c(C(F)(F)F)n[nH]1 + [H] | 122.8
- acetoxy: CC(=O)Oc1cc(C(F)(F)F)n[nH]1 | CC(=O)Oc1[c]c(C(F)(F)F)n[nH]1 + [H] | 122.8
- bromo: FC(F)(F)c1cc(Br)[nH]n1 | FC(F)(F)c1[c]c(Br)[nH]n1 + [H] | 123.0
- methylsulfonyl: CS(=O)(=O)c1cc(C(F)(F)F)n[nH]1 | CS(=O)(=O)c1[c]c(C(F)(F)F)n[nH]1 + [H] | 123.1

- dimethylamino: C#Cc1ccc(N(C)C)cc1 | C#Cc1c[c]c(N(C)C)cc1 + [H] | 111.4
- tert-butyl: C#Cc1ccc(C(C)(C)C)cc1 | C#Cc1c[c]c(C(C)(C)C)cc1 + [H] | 111.5
- methylthio: C#Cc1ccc(SC)cc1 | C#Cc1c[c]c(SC)cc1 + [H] | 112.3
- ethyl: C#Cc1ccc(CC)cc1 | C#Cc1c[c]c(CC)cc1 + [H] | 112.7
- methyl: (4-methylphenyl)acetylene (C#Cc1ccc(C)cc1) | C#Cc1c[c]c(C)cc1 + [H] | 112.7
- benzyl: C#Cc1ccc(Cc2ccccc2)cc1 | C#Cc1c[c]c(Cc2ccccc2)cc1 + [H] | 113.1
- acetamido: C#Cc1ccc(NC(C)=O)cc1 | C#Cc1c[c]c(NC(C)=O)cc1 + [H] | 113.1
- dimethoxyphosphoryl: C#Cc1ccc(P(=O)(OC)OC)cc1 | C#Cc1c[c]c(P(=O)(OC)OC)cc1 + [H] | 113.4
- hydroxy: C#Cc1ccc(O)cc1 | C#Cc1c[c]c(O)cc1 + [H] | 113.5
- trifluoromethoxy: C#Cc1ccc(OC(F)(F)F)cc1 | C#Cc1c[c]c(OC(F)(F)F)cc1 + [H] | 114.1
- ethynyl: C#Cc1ccc(C#C)cc1 | C#Cc1[c]cc(C#C)cc1 + [H] | 114.2
- peroxycarboxy: C#Cc1ccc(C(=O)OO)cc1 | C#Cc1c[c]c(C(=O)OO)cc1 + [H] | 114.2
- methylperoxy: C#Cc1ccc(OOC)cc1 | C#Cc1c[c]c(OOC)cc1 + [H] | 114.4
- hydroperoxy: C#Cc1ccc(OO)cc1 | C#Cc1c[c]c(OO)cc1 + [H] | 114.5
- methylsulfonyl: C#Cc1ccc(S(C)(=O)=O)cc1 | C#Cc1c[c]c(S(C)(=O)=O)cc1 + [H] | 114.6
- dimethoxyphosphoryloxy: C#Cc1ccc(OP(=O)(OC)OC)cc1 | C#Cc1c[c]c(OP(=O)(OC)OC)cc1 + [H] | 115.2
- fluoro: (4-fluorophenyl)acetylene (C#Cc1ccc(F)cc1) | C#Cc1c[c]c(F)cc1 + [H] | 115.4
- sulfooxy: C#Cc1ccc(OS(=O)(=O)O)cc1 | C#Cc1c[c]c(OS(=O)(=O)O)cc1 + [H] | 115.5

- methylthio: CSc1ccc(Br)o1 | CSc1c[c]c(Br)o1 + [H] | 119.4
- dimethylamino: CN(C)c1ccc(Br)o1 | CN(C)c1c[c]c(Br)o1 + [H] | 120.5
- isopropyl: CC(C)c1ccc(Br)o1 | CC(C)c1c[c]c(Br)o1 + [H] | 120.6
- amino: Nc1ccc(Br)o1 | Nc1c[c]c(Br)o1 + [H] | 120.7
- bromo: Brc1ccc(Br)o1 | Brc1[c]cc(Br)o1 + [H] | 121.1
- hydroxymethyl: OCc1ccc(Br)o1 | OCc1c[c]c(Br)o1 + [H] | 121.1
- H: 2-bromofuran (Brc1ccco1) | Brc1[c]cco1 + [H] | 121.2
- acetyl: CC(=O)c1ccc(Br)o1 | CC(=O)c1c[c]c(Br)o1 + [H] | 121.3
- ethynyl: C#Cc1ccc(Br)o1 | C#Cc1c[c]c(Br)o1 + [H] | 121.3
- 4-pyridyl: Brc1ccc(-c2ccncc2)o1 | Brc1[c]cc(-c2ccncc2)o1 + [H] | 121.3
- cyanomethyl: N#CCc1ccc(Br)o1 | N#CCc1c[c]c(Br)o1 + [H] | 121.4
- carboxy: O=C(O)c1ccc(Br)o1 | O=C(O)c1c[c]c(Br)o1 + [H] | 121.5
- trifluoromethyl: FC(F)(F)c1ccc(Br)o1 | FC(F)(F)c1c[c]c(Br)o1 + [H] | 121.7